# Calculated electron affinities of radicals (isolated molecules, 298.15 K, from a machine-learned potential, ±0.6 kcal/mol)

radical: anion | electron affinity (kcal/mol)
[NH]c1ccc2nc(C3CC3)[nH]c2c1: [NH-]c1ccc2nc(C3CC3)[nH]c2c1 | 34.1
Nc1ccc2c(c1)[N]C(C1CC1)=N2: Nc1ccc2nc(C3CC3)[n-]c2c1 | 59.5
ClCNC1=N[N]N=N1: ClCNc1nn[n-]n1 | 83.7